Reaction energies (computed, gas phase, 298.15 K, ±0.6 kcal/mol):

reaction: type, heat of reaction (kcal/mol)
C=C(C)C1CC1Br + [H][H] ⇌ CC(C)C1CC1Br: hydrogenation of the C=C bond, -28.5
C=C(C)C1CC1Br + [H][H] ⇌ C=C(C)CC(C)Br: opening of the three-membered ring with hydrogen, -39.1
C=C(C)C1CC1Br + [H][H] ⇌ C=C(C)CCCBr: opening of the three-membered ring with hydrogen, -37.1
C=C(C)C1CC1Br + Cl ⇌ CC(CCl)C1CC1Br: addition of hydrogen chloride to the C=C bond, -13.0
C=C(C)C1CC1Br + O ⇌ CC(CO)C1CC1Br: addition of water to the C=C bond, -6.5
C=C(C)C1CC1Br + C ⇌ C=CC + CC1CC1Br: exchange of groups with methane, 6.3
C=C(C)C1CC1Br + C=CC=C ⇌ CC1(C2CC2Br)CC=CCC1: Diels-Alder reaction with 1,3-butadiene, -38.3
C=C(C)C1CC1Br ⇌ C=C(C)C1C=C1 + Br: loss of hydrogen bromide, 39.9
C=C(C)C1CC1N(C)C + BrBr ⇌ CN(C)C1CC1C(C)(Br)CBr: addition of bromine to the C=C bond, -29.2
C=C(C)C1CC1N(C)C + C ⇌ C=CC + CC1CC1N(C)C: exchange of groups with methane, 6.7
C=C(C)C1CC1N(C)C + C=CC=C ⇌ CN(C)C1CC1C1(C)CC=CCC1: Diels-Alder reaction with 1,3-butadiene, -37.2
C=C(C)C1CC1N(C)C + O ⇌ CC(CO)C1CC1N(C)C: addition of water to the C=C bond, -6.8
C=C(C)C1CC1N(C)C + [H][H] ⇌ C=C(C)CCCN(C)C: opening of the three-membered ring with hydrogen, -32.1
C=C(C)C1CC1N(C)C + [H][H] ⇌ CC(C)C1CC1N(C)C: hydrogenation of the C=C bond, -28.3
C=C(C)C1CC1N(C)C + Cl ⇌ CC(CCl)C1CC1N(C)C: addition of hydrogen chloride to the C=C bond, -13.3
C=C(C)C1CC1N(C)C + ClCl ⇌ C=C(C)C1CC1N(C)CCl + Cl: chlorination of a saturated carbon, -33.9
C=C(C)C1CC1SC + OO ⇌ C=C(C)C1CC1S(C)=O + O: oxidation of the sulfur atom with hydrogen peroxide, -53.0
C=C(C)C1CC1SC + ClCl ⇌ C=C(C)C1(Cl)CC1SC + Cl: chlorination of a saturated carbon, -27.9
C=C(C)C1CC1SC + Br ⇌ CSC1CC1C(C)(C)Br: addition of hydrogen bromide to the C=C bond, -18.5
C=C(C)C1CC1SC + ClCl ⇌ C=C(C)C1CC1SCCl + Cl: chlorination of a saturated carbon, -28.1
C=C(C)C1CC1SC + C ⇌ C=CC1CC1SC + CC: exchange of groups with methane, 6.1
C=C(C)C1CC1SC + [H][H] ⇌ CSC1CC1C(C)C: hydrogenation of the C=C bond, -28.5
C=C(C)C1CC1SC + Cl ⇌ CSC1CC1C(C)(C)Cl: addition of hydrogen chloride to the C=C bond, -17.1
C=C(C)C1CC1SC + Br ⇌ CSC1CC1C(C)CBr: addition of hydrogen bromide to the C=C bond, -15.7
C=CC1CC1B(O)O + O ⇌ CC(O)C1CC1B(O)O: addition of water to the C=C bond, -11.0
C=CC1CC1B(O)O + O ⇌ OCCC1CC1B(O)O: addition of water to the C=C bond, -6.9
C=CC1CC1B(O)O + [H][H] ⇌ C=CC(C)CB(O)O: opening of the three-membered ring with hydrogen, -33.5
C=CC1CC1B(O)O + Cl ⇌ OB(O)C1CC1CCCl: addition of hydrogen chloride to the C=C bond, -13.1
C=CC1CC1B(O)O + ClCl ⇌ C=CC1C(Cl)C1B(O)O + Cl: chlorination of a saturated carbon, -27.3
C=CC1CC1B(O)O + C ⇌ C=C + CC1CC1B(O)O: exchange of groups with methane, 6.4
C=CC1CC1B(O)O + [H][H] ⇌ C=CCCCB(O)O: opening of the three-membered ring with hydrogen, -30.5
C=CC1CC1B(O)O + C=CC=C ⇌ OB(O)C1CC1C1CC=CCC1: Diels-Alder reaction with 1,3-butadiene, -38.9
C=CC1CC1Br + C ⇌ C=C + CC1CC1Br: exchange of groups with methane, 5.0
C=CC1CC1Br + [H][H] ⇌ C=CCCCBr: opening of the three-membered ring with hydrogen, -37.6
C=CC1CC1Br + O ⇌ OCCC1CC1Br: addition of water to the C=C bond, -9.1
C=CC1CC1Br + O ⇌ CC(O)C1CC1Br: addition of water to the C=C bond, -13.4
C=CC1CC1Br + N ⇌ C=CC1CC1N + Br: exchange of bromine for amino, 1.6
C=CC1CC1Br + ClCl ⇌ C=CC1(Cl)CC1Br + Cl: chlorination of a saturated carbon, -26.5
C=CC1CC1Br + Cl ⇌ CC(Cl)C1CC1Br: addition of hydrogen chloride to the C=C bond, -17.4
C=CC1CC1Br + [H][H] ⇌ C=CC(C)CBr: opening of the three-membered ring with hydrogen, -38.3
C=CC1CC1C#N + Cl ⇌ N#CC1CC1CCCl: addition of hydrogen chloride to the C=C bond, -15.8
C=CC1CC1C#N + O ⇌ C=CC1CC1C(N)=O: addition of water to the C≡N bond, -20.5
C=CC1CC1C#N + O ⇌ CC(O)C1CC1C#N: addition of water to the C=C bond, -13.6
C=CC1CC1C#N + [H][H] ⇌ C=CCC(C)C#N: opening of the three-membered ring with hydrogen, -35.8
C=CC1CC1C#N + ClCl ⇌ C=CC1CC1(Cl)C#N + Cl: chlorination of a saturated carbon, -23.5
C=CC1CC1C#N + Cl ⇌ CC(Cl)C1CC1C#N: addition of hydrogen chloride to the C=C bond, -17.2
C=CC1CC1C#N + Br ⇌ CC(Br)C1CC1C#N: addition of hydrogen bromide to the C=C bond, -19.2
C=CC1CC1C#N + BrBr ⇌ N#CC1CC1C(Br)CBr: addition of bromine to the C=C bond, -28.7
C=CC1CC1C(=O)O + O ⇌ CC(O)C1CC1C(=O)O: addition of water to the C=C bond, -12.5
C=CC1CC1C(=O)O + O ⇌ O=C(O)C1CC1CCO: addition of water to the C=C bond, -8.6
C=CC1CC1C(=O)O ⇌ C=CC1CC1 + O=C=O: loss of carbon dioxide, -2.6
C=CC1CC1C(=O)O + [H][H] ⇌ C=CC(C)CC(=O)O: opening of the three-membered ring with hydrogen, -33.5
C=CC1CC1C(=O)O + Br ⇌ O=C(O)C1CC1CCBr: addition of hydrogen bromide to the C=C bond, -17.0
C=CC1CC1C(=O)O + [H][H] ⇌ CCC1CC1C(=O)O: hydrogenation of the C=C bond, -30.7
C=CC1CC1C(=O)O + C=CC=C ⇌ O=C(O)C1CC1C1CC=CCC1: Diels-Alder reaction with 1,3-butadiene, -40.5
C=CC1CC1C(=O)O + ClCl ⇌ C=CC1CC1(Cl)C(=O)O + Cl: chlorination of a saturated carbon, -24.3
C=CC1CC1C(=O)OC + Br ⇌ COC(=O)C1CC1C(C)Br: addition of hydrogen bromide to the C=C bond, -19.8
C=CC1CC1C(=O)OC + C ⇌ C=C + COC(=O)C1CC1C: exchange of groups with methane, 4.9
C=CC1CC1C(=O)OC + Cl ⇌ COC(=O)C1CC1CCCl: addition of hydrogen chloride to the C=C bond, -14.9
C=CC1CC1C(=O)OC + ClCl ⇌ C=CC1CC1C(=O)OCCl + Cl: chlorination of a saturated carbon, -26.7
C=CC1CC1C(=O)OC + [H][H] ⇌ C=CC(C)CC(=O)OC: opening of the three-membered ring with hydrogen, -33.5
C=CC1CC1C(=O)OC + Br ⇌ COC(=O)C1CC1CCBr: addition of hydrogen bromide to the C=C bond, -17.1
C=CC1CC1C(=O)OC + C ⇌ C=CC1CC1C + COC=O: exchange of groups with methane, 11.7
C=CC1CC1C(=O)OC + ClCl ⇌ C=CC1C(Cl)C1C(=O)OC + Cl: chlorination of a saturated carbon, -27.5
C=CC1CC1C(C)(C)C + O ⇌ CC(C)(C)C1CC1CCO: addition of water to the C=C bond, -8.8
C=CC1CC1C(C)(C)C + BrBr ⇌ CC(C)(C)C1CC1C(Br)CBr: addition of bromine to the C=C bond, -30.7
C=CC1CC1C(C)(C)C + C=CC=C ⇌ CC(C)(C)C1CC1C1CC=CCC1: Diels-Alder reaction with 1,3-butadiene, -40.4
C=CC1CC1C(C)(C)C + Cl ⇌ CC(C)(C)C1CC1CCCl: addition of hydrogen chloride to the C=C bond, -15.7
C=CC1CC1C(C)(C)C + [H][H] ⇌ CCC1CC1C(C)(C)C: hydrogenation of the C=C bond, -30.3
C=CC1CC1C(C)(C)C + Br ⇌ CC(Br)C1CC1C(C)(C)C: addition of hydrogen bromide to the C=C bond, -20.9
C=CC1CC1C(C)(C)C + [H][H] ⇌ C=CCC(C)C(C)(C)C: opening of the three-membered ring with hydrogen, -33.4
C=CC1CC1C(C)(C)C + Cl ⇌ CC(Cl)C1CC1C(C)(C)C: addition of hydrogen chloride to the C=C bond, -18.7
C=CC1CC1C(F)F + ClCl ⇌ C=CC1(Cl)CC1C(F)F + Cl: chlorination of a saturated carbon, -27.6
C=CC1CC1C(F)F + C ⇌ C=CC1CC1C + FCF: exchange of groups with methane, 8.7
C=CC1CC1C(F)F + BrBr ⇌ FC(F)C1CC1C(Br)CBr: addition of bromine to the C=C bond, -29.3
C=CC1CC1C(F)F + C=CC=C ⇌ FC(F)C1CC1C1CC=CCC1: Diels-Alder reaction with 1,3-butadiene, -40.6
C=CC1CC1C(F)F + [H][H] ⇌ CCC1CC1C(F)F: hydrogenation of the C=C bond, -30.9
C=CC1CC1C(F)F + Br ⇌ FC(F)C1CC1CCBr: addition of hydrogen bromide to the C=C bond, -17.5
C=CC1CC1C(F)F + O ⇌ CC(O)C1CC1C(F)F: addition of water to the C=C bond, -13.2
C=CC1CC1C(F)F + Br ⇌ CC(Br)C1CC1C(F)F: addition of hydrogen bromide to the C=C bond, -20.0
C=CC1CC1C(N)=O + O ⇌ CC(O)C1CC1C(N)=O: addition of water to the C=C bond, -11.4
C=CC1CC1C(N)=O + Cl ⇌ CC(Cl)C1CC1C(N)=O: addition of hydrogen chloride to the C=C bond, -16.8
C=CC1CC1C(N)=O + ClCl ⇌ C=CC1C(Cl)C1C(N)=O + Cl: chlorination of a saturated carbon, -27.0
C=CC1CC1C(N)=O + [H][H] ⇌ C=CC(C)CC(N)=O: opening of the three-membered ring with hydrogen, -32.3
C=CC1CC1C(N)=O + Cl ⇌ NC(=O)C1CC1CCCl: addition of hydrogen chloride to the C=C bond, -14.0
C=CC1CC1C(N)=O + BrBr ⇌ NC(=O)C1CC1C(Br)CBr: addition of bromine to the C=C bond, -28.7
C=CC1CC1C(N)=O + C ⇌ C=CC1CC1C + NC=O: exchange of groups with methane, 12.0
C=CC1CC1C(N)=O + Br ⇌ NC(=O)C1CC1CCBr: addition of hydrogen bromide to the C=C bond, -16.6
C=CC1CC1C1CCC1 + Cl ⇌ ClCCC1CC1C1CCC1: addition of hydrogen chloride to the C=C bond, -15.2
C=CC1CC1C1CCC1 + [H][H] ⇌ C=CC1CC1CCCC: opening of the four-membered ring with hydrogen, -33.6
C=CC1CC1C1CCC1 + [H][H] ⇌ CCC1CC1C1CCC1: hydrogenation of the C=C bond, -30.2
C=CC1CC1C1CCC1 + C ⇌ C=C + CC1CC1C1CCC1: exchange of groups with methane, 5.5
C=CC1CC1C1CCC1 + O ⇌ CC(O)C1CC1C1CCC1: addition of water to the C=C bond, -13.2
C=CC1CC1C1CCC1 + ClCl ⇌ C=CC1CC1C1(Cl)CCC1 + Cl: chlorination of a saturated carbon, -32.8
C=CC1CC1C1CCC1 + Cl ⇌ CC(Cl)C1CC1C1CCC1: addition of hydrogen chloride to the C=C bond, -18.3
C=CC1CC1C1CCC1 + Br ⇌ CC(Br)C1CC1C1CCC1: addition of hydrogen bromide to the C=C bond, -20.5